Calculated positions (Å), a relaxed molecule. Atoms in no particular order

C1: at (-1.865, -0.807, 0.188)
O2: at (1.303, -0.164, -1.411)
O3: at (-2.683, -1.500, -0.615)
F4: at (2.311, -1.227, -2.993)
H5: at (-1.225, 0.207, -1.542)
H6: at (-0.561, -0.058, 2.398)
C7: at (-0.187, 1.613, 1.508)
H8: at (-1.167, 2.089, 1.631)
O9: at (-1.624, -1.170, 1.316)
H10: at (0.569, 2.386, 1.635)
F11: at (1.864, -2.305, -1.184)
O12: at (0.059, 0.671, 2.527)
C13: at (-1.356, 0.436, -0.485)
C14: at (1.109, 0.118, -0.010)
H15: at (2.005, 0.590, 0.390)
H16: at (0.931, -0.811, 0.527)
C17: at (-0.077, 1.054, 0.084)
H18: at (0.139, 1.908, -0.563)
C19: at (2.207, -1.111, -1.681)
H20: at (-2.996, -2.260, -0.108)
F21: at (3.416, -0.824, -1.186)
H22: at (-2.170, 1.165, -0.428)

Bonds of each atom but hydrogen, with their lengths:
C1: O3 1.339, O9 1.209, C13 1.502
O2: C14 1.442, C19 1.337
O3: C1 1.339, H20 0.966
F4: C19 1.321
C7: H8 1.096, H10 1.089, O12 1.409, C17 1.534
O9: C1 1.209
F11: C19 1.338
O12: H6 0.966, C7 1.409
C13: C1 1.502, H5 1.089, C17 1.530, H22 1.094
C14: O2 1.442, H15 1.089, H16 1.088, C17 1.514
C17: C7 1.534, C13 1.530, C14 1.514, H18 1.093
C19: O2 1.337, F4 1.321, F11 1.338, F21 1.338
F21: C19 1.338

Double bond: C1=O9

C17 [C@@H]: H18, C7, C14 clockwise seen from C13

SMILES: O=C(O)C[C@@H](CO)COC(F)(F)F

Atoms in the order of the SMILES: O9, C1, O3, C13, C17, C7, O12, C14, O2, C19, F21, F11, F4